**Calculated conformers (isolated molecules, atoms numbered as in the SMILES, hydrogens last, ±0.004 eV)**

C[Si](C)(C)NCc1ccc2c(S(=O)(=O)[C@@H]3CCNC3)cccc2n1

{"conformer": "1", "shape": "C1-Si2-N5-C6 -67°; Si2-N5-C6-C7 -87°; N5-C6-C7-C8 160°; C10-C11-S12-O13 -43°; C11-S12-C15-C16 175°", "relative_energy_ev": 0.000}
{"conformer": "2", "shape": "C1-Si2-N5-C6 -56°; Si2-N5-C6-C7 -168°; N5-C6-C7-C8 -174°; C10-C11-S12-O13 175°; C11-S12-C15-C16 -67°; hydrogen bond N5-H···N24 2.14 Å", "relative_energy_ev": 0.002}
{"conformer": "3", "shape": "C1-Si2-N5-C6 -45°; Si2-N5-C6-C7 -69°; N5-C6-C7-C8 -54°; C10-C11-S12-O13 44°; C11-S12-C15-C16 -67°", "relative_energy_ev": 0.006}
{"conformer": "4", "shape": "C1-Si2-N5-C6 62°; Si2-N5-C6-C7 -72°; N5-C6-C7-C8 130°; C10-C11-S12-O13 31°; C11-S12-C15-C16 54°", "relative_energy_ev": 0.049}
{"conformer": "5", "shape": "C1-Si2-N5-C6 58°; Si2-N5-C6-C7 -74°; N5-C6-C7-C8 135°; C10-C11-S12-O13 160°; C11-S12-C15-C16 179°", "relative_energy_ev": 0.053}

C[Si](C)(C)NCc1ccsc1

{"conformer": "1", "shape": "C1-Si2-N5-C6 44°; Si2-N5-C6-C7 60°; N5-C6-C7-C8 59°", "relative_energy_ev": 0.000}
{"conformer": "2", "shape": "C1-Si2-N5-C6 -167°; Si2-N5-C6-C7 -62°; N5-C6-C7-C8 -61°", "relative_energy_ev": 0.001}
{"conformer": "3", "shape": "C1-Si2-N5-C6 -61°; Si2-N5-C6-C7 152°; N5-C6-C7-C8 -49°", "relative_energy_ev": 0.010}
{"conformer": "4", "shape": "C1-Si2-N5-C6 -47°; Si2-N5-C6-C7 -70°; N5-C6-C7-C8 102°", "relative_energy_ev": 0.052}